# Conformers (calculated, gas phase, atoms numbered as in the SMILES, hydrogens last, ±0.1 kcal/mol)

## COCN(c1ccccc1)[C@H]1C[C@@H](OC)[C@H](Cl)S1

conformer: shape, relative energy (kcal/mol)
1: C1-O2-C3-N4 -177°; O2-C3-N4-C5 -99°; C3-N4-C5-C6 -145°; C3-N4-C11-C12 -45°; C12-C13-O14-C15 -165°, 0.00
2: C1-O2-C3-N4 -178°; O2-C3-N4-C5 -100°; C3-N4-C5-C6 -145°; C3-N4-C11-C12 -46°; C12-C13-O14-C15 -78°, 0.07
3: C1-O2-C3-N4 -67°; O2-C3-N4-C5 -86°; C3-N4-C5-C6 40°; C3-N4-C11-C12 -55°; C12-C13-O14-C15 -81°, 0.70
4: C1-O2-C3-N4 -69°; O2-C3-N4-C5 152°; C3-N4-C5-C6 -136°; C3-N4-C11-C12 168°; C12-C13-O14-C15 -165°, 2.21

## COCN(c1ccccc1)[C@H]1C[C@@H](OC)[C@@H](Cl)S1

1: C1-O2-C3-N4 -175°; O2-C3-N4-C5 -101°; C3-N4-C5-C6 -143°; C3-N4-C11-C12 -49°; C12-C13-O14-C15 -176°, 0.00
2: C1-O2-C3-N4 68°; O2-C3-N4-C5 -126°; C3-N4-C5-C6 -137°; C3-N4-C11-C12 -51°; C12-C13-O14-C15 -177°, 0.20
3: C1-O2-C3-N4 -67°; O2-C3-N4-C5 -67°; C3-N4-C5-C6 -4°; C3-N4-C11-C12 -71°; C12-C13-O14-C15 -177°, 2.15
4: C1-O2-C3-N4 -69°; O2-C3-N4-C5 -87°; C3-N4-C5-C6 -139°; C3-N4-C11-C12 -57°; C12-C13-O14-C15 -73°, 2.17
5: C1-O2-C3-N4 177°; O2-C3-N4-C5 85°; C3-N4-C5-C6 -23°; C3-N4-C11-C12 118°; C12-C13-O14-C15 -175°, 2.77

## COCN(c1cnc[nH]1)[C@@H]1C[C@](C)(C=O)C1

1: C1-O2-C3-N4 -70°; O2-C3-N4-C5 -77°; C3-N4-C5-C6 -139°; C3-N4-C10-C11 53°; C11-C12-C14-O15 -92°; hydrogen bond N9-H···O2 2.23 Å, 0.00
2: C1-O2-C3-N4 179°; O2-C3-N4-C5 -75°; C3-N4-C5-C6 9°; C3-N4-C10-C11 -110°; C11-C12-C14-O15 -86°; hydrogen bond N9-H···O15 2.12 Å, 0.92
3: C1-O2-C3-N4 69°; O2-C3-N4-C5 -97°; C3-N4-C5-C6 -12°; C3-N4-C10-C11 -108°; C11-C12-C14-O15 -62°; hydrogen bond N9-H···O15 2.00 Å, 1.30
4: C1-O2-C3-N4 81°; O2-C3-N4-C5 -77°; C3-N4-C5-C6 123°; C3-N4-C10-C11 161°; C11-C12-C14-O15 -102°, 1.53
5: C1-O2-C3-N4 177°; O2-C3-N4-C5 -74°; C3-N4-C5-C6 -128°; C3-N4-C10-C11 -59°; C11-C12-C14-O15 7°; hydrogen bond N9-H···O2 2.23 Å, 1.58

## COCN(c1cnc[nH]1)[C@@H]1C[C@@](C)(C=O)C1

1: C1-O2-C3-N4 -71°; O2-C3-N4-C5 -76°; C3-N4-C5-C6 -134°; C3-N4-C10-C11 -60°; C11-C12-C14-O15 -4°; hydrogen bond N9-H···O2 2.22 Å, 0.00
2: C1-O2-C3-N4 67°; O2-C3-N4-C5 76°; C3-N4-C5-C6 142°; C3-N4-C10-C11 -93°; C11-C12-C14-O15 4°; hydrogen bond N9-H···O2 2.18 Å, 1.38
3: C1-O2-C3-N4 176°; O2-C3-N4-C5 -75°; C3-N4-C5-C6 -127°; C3-N4-C10-C11 -61°; C11-C12-C14-O15 -4°; hydrogen bond N9-H···O2 2.25 Å, 1.78
4: C1-O2-C3-N4 70°; O2-C3-N4-C5 -157°; C3-N4-C5-C6 -97°; C3-N4-C10-C11 -72°; C11-C12-C14-O15 98°, 2.94

## COCN1[C@H]2[C@H](O)[C@@H](C)[C@H](N)N[C@@H]2CC[C@H]1N

1: C1-O2-C3-N4 177°; O2-C3-N4-C5 -66°; C5-C6-O7-H25 25°; C8-C10-N11-H31 61°; C15-C16-N17-H40 55°; C3 on N4 axial; C6 on C5 equatorial; N12 on C13 equatorial; N17 on C16 equatorial; N4 on C5 equatorial; O7 on C6 equatorial; C9 on C8 equatorial; N11 on C10 equatorial; C14 on C13 equatorial; hydrogen bond O7-H···N4 2.27 Å, 0.00
2: C1-O2-C3-N4 -178°; O2-C3-N4-C5 -61°; C5-C6-O7-H25 28°; C8-C10-N11-H31 171°; C15-C16-N17-H40 -43°; C3 on N4 axial; C6 on C5 equatorial; N12 on C13 equatorial; N17 on C16 equatorial; N4 on C5 equatorial; O7 on C6 equatorial; C9 on C8 equatorial; N11 on C10 equatorial; C14 on C13 equatorial; hydrogen bond O7-H···N4 2.29 Å, 0.39
3: C1-O2-C3-N4 -174°; O2-C3-N4-C5 94°; C5-C6-O7-H25 64°; C8-C10-N11-H31 172°; C15-C16-N17-H40 -55°; C3 on N4 axial; C6 on C5 equatorial; N12 on C13 equatorial; N17 on C16 equatorial; N4 on C5 equatorial; O7 on C6 equatorial; C9 on C8 equatorial; N11 on C10 equatorial; C14 on C13 equatorial; hydrogen bond O7-H···O2 2.07 Å, 0.42
4: C1-O2-C3-N4 180°; O2-C3-N4-C5 -106°; C5-C6-O7-H25 69°; C8-C10-N11-H31 -53°; C15-C16-N17-H40 72°; C3 on N4 equatorial; C6 on C5 equatorial; N12 on C13 equatorial; N17 on C16 equatorial; N4 on C5 equatorial; O7 on C6 equatorial; C9 on C8 equatorial; N11 on C10 equatorial; C14 on C13 equatorial; hydrogen bond O7-H···O2 1.87 Å, 2.11
5: C1-O2-C3-N4 178°; O2-C3-N4-C5 -66°; C5-C6-O7-H25 25°; C8-C10-N11-H31 -42°; C15-C16-N17-H40 55°; C3 on N4 axial; C6 on C5 equatorial; N12 on C13 equatorial; N17 on C16 equatorial; N4 on C5 equatorial; O7 on C6 equatorial; C9 on C8 equatorial; N11 on C10 equatorial; C14 on C13 equatorial; hydrogen bond O7-H···N4 2.28 Å, 3.90

## COCN1[C@H]2[C@H](O)[C@@H](C)[C@@H](N)N[C@@H]2CC[C@H]1N

1: C1-O2-C3-N4 180°; O2-C3-N4-C5 67°; C5-C6-O7-H25 14°; C8-C10-N11-H31 -72°; C15-C16-N17-H40 66°; C3 on N4 equatorial; C6 on C5 equatorial; N12 on C13 equatorial; N17 on C16 equatorial; N4 on C5 equatorial; O7 on C6 equatorial; C9 on C8 equatorial; N11 on C10 axial; C14 on C13 equatorial; hydrogen bond O7-H···O2 1.89 Å, 0.00
2: C1-O2-C3-N4 179°; O2-C3-N4-C5 67°; C5-C6-O7-H25 15°; C8-C10-N11-H31 63°; C15-C16-N17-H40 66°; C3 on N4 equatorial; C6 on C5 equatorial; N12 on C13 equatorial; N17 on C16 equatorial; N4 on C5 equatorial; O7 on C6 equatorial; C9 on C8 equatorial; N11 on C10 axial; C14 on C13 equatorial; hydrogen bond O7-H···O2 1.89 Å, 0.15
3: C1-O2-C3-N4 -67°; O2-C3-N4-C5 -92°; C5-C6-O7-H25 76°; C8-C10-N11-H31 -172°; C15-C16-N17-H40 -67°; C3 on N4 equatorial; C6 on C5 equatorial; N12 on C13 equatorial; N17 on C16 equatorial; N4 on C5 equatorial; O7 on C6 equatorial; C9 on C8 equatorial; N11 on C10 axial; C14 on C13 equatorial; hydrogen bond O7-H···O2 1.78 Å, 0.97
4: C1-O2-C3-N4 180°; O2-C3-N4-C5 -105°; C5-C6-O7-H25 70°; C8-C10-N11-H31 -173°; C15-C16-N17-H40 71°; C3 on N4 equatorial; C6 on C5 equatorial; N12 on C13 equatorial; N17 on C16 equatorial; N4 on C5 equatorial; O7 on C6 equatorial; C9 on C8 equatorial; N11 on C10 axial; C14 on C13 equatorial; hydrogen bond O7-H···O2 1.88 Å, 2.80